A distorted molecule: calculated positions (Å) and forces (meV/Å, ±9); atoms in the order of the SMILES, hydrogens last

## C[C@@H](C[S@@](C)=O)OC(=O)Cc1cccs1

Energy above the relaxed shape: 1797 meV

atom x y z Fx Fy Fz
C1 1.170 -2.471 1.716 -2131 462 774
C2 0.149 -1.539 1.037 -797 -2748 -2567
C3 -0.337 -0.351 1.786 4295 -335 1092
S4 -1.584 -0.720 2.916 -1422 1942 1793
C5 -2.885 -0.707 1.751 -2561 1339 841
O6 -1.454 -2.069 3.468 318 -1030 -158
O7 0.761 -1.149 -0.296 2114 -850 3304
C8 -0.046 -0.783 -1.202 343 1939 -3250
O9 -1.230 -0.783 -1.116 -2090 -98 -15
C10 0.713 -0.139 -2.472 1164 -2731 2913
C11 1.038 1.248 -2.140 -668 1126 -763
C12 0.438 2.325 -2.705 -2364 2655 -1234
C13 0.857 3.661 -2.229 3915 -7405 2876
C14 1.913 3.453 -1.279 -3645 -1833 -2994
S15 2.171 1.745 -0.988 926 1167 476
H16 0.696 -2.796 2.685 582 397 -896
H17 2.013 -1.856 1.902 1199 101 293
H18 1.375 -3.364 1.132 130 278 -178
H19 -0.733 -2.151 0.701 752 498 517
H20 0.563 0.029 2.363 -961 -404 -137
H21 -0.547 0.468 1.182 -1059 1260 -1229
H22 -3.837 -0.923 2.283 761 -184 -47
H23 -2.737 -1.429 1.024 287 -1361 -1574
H24 -3.101 0.277 1.293 777 -378 230
H25 0.019 -0.254 -3.267 -178 109 -910
H26 1.674 -0.752 -2.552 -1328 696 -447
H27 -0.466 2.290 -3.428 1816 -383 1150
H28 0.481 4.518 -2.515 -1696 4173 -1403
H29 2.389 4.212 -0.801 1523 1598 1542

Bond to hydrogen, length, relaxed length, force on H away from its neighbour:
C1–H16 1.127 1.086 -1130
C1–H17 1.060 1.090 1064
C1–H18 1.087 1.089 -108
C2–H19 1.125 1.088 -1015
C3–H20 1.135 1.090 -967
C3–H21 1.039 1.090 1922
C5–H22 1.112 1.088 -638
C5–H23 1.035 1.086 2096
C5–H24 1.107 1.088 -583
C10–H25 1.062 1.088 786
C10–H26 1.143 1.088 -1459
C12–H27 1.158 1.079 -2124
C13–H28 0.979 1.079 4716
C14–H29 1.015 1.075 2634